Calculated deprotonation enthalpy by substituent (gas phase, 298.15 K, from a machine-learned potential, ±0.02 eV):

| substituent | molecule | product | deprotonation enthalpy (eV) |
| --- | --- | --- | --- |
| cyano | CC(=O)OCNS(=O)(=O)CC#N | CC(=O)OC[N-]S(=O)(=O)CC#N | 14.297 |
| formyl | CC(=O)OCNS(=O)(=O)CC=O | CC(=O)OC[N-]S(=O)(=O)CC=O | 14.398 |
| mercapto | CC(=O)OCNS(=O)(=O)CS | CC(=O)OC[N-]S(=O)(=O)CS | 14.462 |
| aminomethyl | CC(=O)OCNS(=O)(=O)CCN | CC(=O)OC[N-]S(=O)(=O)CCN | 14.491 |
| amino | CC(=O)OCNS(=O)(=O)CN | CC(=O)OC[N-]S(=O)(=O)CN | 14.530 |
| hydroxy | CC(=O)OCNS(=O)(=O)CO | CC(=O)OC[N-]S(=O)(=O)CO | 14.543 |
| vinyl | C=CCS(=O)(=O)NCOC(C)=O | C=CCS(=O)(=O)[N-]COC(C)=O | 14.625 |
| ethynyl | C#CCS(=O)(=O)NCOC(C)=O | C#CCS(=O)(=O)[N-]COC(C)=O | 14.639 |
| isopropyl | CC(=O)OCNS(=O)(=O)CC(C)C | CC(=O)OC[N-]S(=O)(=O)CC(C)C | 14.645 |
| dimethylamino | CC(=O)OCNS(=O)(=O)CN(C)C | CC(=O)OC[N-]S(=O)(=O)CN(C)C | 14.657 |
| tert-butyl | CC(=O)OCNS(=O)(=O)CC(C)(C)C | CC(=O)OC[N-]S(=O)(=O)CC(C)(C)C | 14.667 |
| methoxy | COCS(=O)(=O)NCOC(C)=O | COCS(=O)(=O)[N-]COC(C)=O | 14.672 |